A distorted molecule, computed positions (Å) and forces (kJ/mol/Å, ±0.9). Atoms in the order of the SMILES, hydrogens last

C#C/C=C/C=N\c1ccc(N)cc1:

Energy above the relaxed shape: 923.3 kJ/mol

atom x y z Fx Fy Fz
C1 2.844 3.882 2.155 -20.2 -1563.6 -591.4
C2 2.976 2.362 1.846 -117.9 1640.1 462.6
C3 2.957 1.193 1.272 822.9 427.9 299.1
C4 2.120 0.479 0.855 -1466.4 -882.7 -613.7
C5 2.208 -0.951 0.450 -406.6 175.7 -253.4
N6 1.352 -1.710 -0.245 686.7 -12.6 356.6
C7 0.147 -1.297 -0.269 -829.4 414.5 -419.2
C8 -0.968 -1.953 0.183 -220.7 -281.3 110.5
C9 -2.375 -1.625 -0.173 1147.2 851.8 -339.3
C10 -2.667 -0.363 -0.851 260.9 -455.2 53.2
N11 -3.948 -0.331 -1.268 66.1 394.9 -230.3
C12 -1.509 0.389 -1.453 -201.9 -632.8 450.5
C13 -0.281 -0.186 -1.212 242.8 173.5 103.8
H14 2.982 4.664 2.696 98.0 442.3 339.0
H15 3.884 0.799 1.312 342.0 -153.4 21.1
H16 1.019 0.817 0.652 190.2 -13.1 80.4
H17 3.071 -1.344 0.639 509.1 -251.2 73.9
H18 -0.791 -2.951 0.807 -44.8 211.4 -126.7
H19 -3.034 -2.125 0.172 -813.0 -621.1 403.7
H20 -4.793 -0.760 -1.119 -114.1 -170.2 133.1
H21 -4.051 0.365 -1.968 -53.7 53.6 -49.8
H22 -1.765 1.163 -1.997 -36.5 371.8 -268.9
H23 0.537 0.504 -1.569 -40.7 -120.7 5.5